Torsional energies of COCC1C=CCC=C1 (calculated, gas phase, the rest relaxed at each angle, atoms numbered as in the SMILES, hydrogens last, ±0.4 kJ/mol)

C1-O2-C3-C4 angle (degrees),torsional energy (kJ/mol)
0,34
30,19
60,6
90,6
120,8
150,4
180,0
210,4
240,8
270,6
300,6
330,19